Computed isomers of C10H12S2 (isolated molecules, 298.15 K, ±0.2 kcal/mol):

| isomer | ΔH relative to the lowest isomer listed (kcal/mol) |
| --- | --- |
| C=C[C@@H](S/C=C/C)c1cccs1 | 0.1 |
| C=C[C@@H](S/C=C\C)c1cccs1 | 0.0 |